**Acidities of O=CC1(B(O)O)CS1 (computed, gas phase, 298.15 K, from a machine-learned potential, ±0.5 kcal/mol)**

ion formed	atom	deprotonation enthalpy (kcal/mol)
O=CC1(B([O-])O)CS1	O	342.7